**Reaction enthalpies from bond strengths, calculated (gas phase, 298.15 K, bond dissociation enthalpies in kJ/mol, from a machine-learned potential, ±2 kJ/mol)**

CC(C)(C)c1nccc(F)n1 + [H][H] -> CC(C)C + Fc1ccncn1: ΔH -10.9 kJ/mol
  broken: C-C in CC(C)(C)c1nccc(F)n1 417.6, H-H in [H][H] 435.4
  formed: C-H in CC(C)C 404.9, C-H in Fc1ccncn1 459.0

COc1cc(C(F)(F)F)n[nH]1 + O -> COO + FC(F)(F)c1cc[nH]n1: ΔH 261.4 kJ/mol
  broken: O-C in COc1cc(C(F)(F)F)n[nH]1 453.2, O-H in O 496.4
  formed: O-O in COO 184.3, C-H in FC(F)(F)c1cc[nH]n1 503.9